Computed tautomers (gas phase, 298.15 K, ±0.7 kcal/mol)

tautomer A,tautomer B,ΔH (A to B) (kcal/mol),ΔG (A to B) (kcal/mol)
C#Cc1cc(CCCc2nccnn2)ccn1,C#Cc1cc(CC=CC2=NC=CNN2)ccn1,26.7,25.8
C#Cc1cc(CCCc2nccnn2)ccn1,C#Cc1cc(CC=CC2=NNC=CN2)ccn1,21.1,20.3
C#Cc1cc(CCCc2nccnn2)ccn1,C#Cc1cc(CCC=C2N=CC=NN2)ccn1,15.5,15.4
C#Cc1cc(CCCc2nccnn2)ccn1,C#Cc1cc(CCC=C2N=NC=CN2)ccn1,23.7,23.3